Vibrations, computed (gas phase, harmonic)

COc1cncc(OC(C)=O)c1, C8H9NO3:

Harmonic vibrations (cm^-1): 33, 61, 90, 93, 103, 215, 230, 263, 292, 328, 395, 460, 479, 537, 576, 582, 609, 679, 712, 754, 869, 892, 918, 946, 983, 1035, 1036, 1071, 1083, 1176, 1184, 1192, 1221, 1247, 1271, 1322, 1354, 1410, 1465, 1480, 1481, 1487, 1501, 1508, 1519, 1633, 1640, 1822, 3024, 3068, 3094, 3143, 3165, 3185, 3186, 3196, 3242
Zero-point energy: 427.9 kJ/mol
Entropy at 298.15 K (vibrations below 60 cm^-1 counted as 60): 446.2 J/(mol K)
Rotational constants (GHz): 1.585, 0.625, 0.474

CS(=O)(=O)c1cncc(-c2ccccc2)c1, C12H11NO2S:

Harmonic vibrations (cm^-1): 28, 47, 74, 93, 120, 172, 214, 239, 267, 274, 317, 332, 369, 411, 429, 446, 500, 528, 546, 596, 623, 629, 690, 710, 722, 771, 779, 847, 860, 922, 940, 966, 975, 977, 990, 991, 1009, 1017, 1040, 1044, 1072, 1104, 1128, 1175, 1182, 1197, 1205, 1251, 1307, 1318, 1350, 1353, 1358, 1382, 1438, 1458, 1462, 1468, 1490, 1538, 1602, 1630, 1634, 1654, 3060, 3166, 3174, 3176, 3180, 3183, 3192, 3194, 3200, 3202, 3211
Zero-point energy: 545.4 kJ/mol
Entropy at 298.15 K (vibrations below 60 cm^-1 counted as 60): 489.7 J/(mol K)
Rotational constants (GHz): 1.129, 0.247, 0.218

CS(=O)(=O)c1cncc(C(N)=O)c1, C7H8N2O3S:

Harmonic vibrations (cm^-1): 33, 49, 102, 116, 159, 207, 230, 258, 285, 319, 361, 372, 400, 421, 445, 513, 534, 552, 572, 624, 685, 712, 765, 781, 870, 941, 970, 976, 979, 1008, 1041, 1094, 1129, 1148, 1183, 1217, 1259, 1334, 1354, 1381, 1388, 1455, 1459, 1462, 1467, 1609, 1629, 1641, 1765, 3060, 3166, 3177, 3190, 3199, 3204, 3600, 3731
Zero-point energy: 404.2 kJ/mol
Entropy at 298.15 K (vibrations below 60 cm^-1 counted as 60): 459.1 J/(mol K)
Rotational constants (GHz): 1.459, 0.428, 0.360

CS(=O)(=O)c1cncc(CO)c1, C7H9NO3S:

Harmonic vibrations (cm^-1): 28, 35, 101, 124, 182, 215, 240, 255, 259, 310, 323, 396, 431, 437, 472, 539, 559, 612, 692, 719, 781, 893, 927, 968, 976, 980, 990, 1036, 1046, 1080, 1125, 1176, 1184, 1224, 1252, 1270, 1281, 1340, 1353, 1382, 1442, 1459, 1462, 1472, 1479, 1522, 1614, 1641, 3009, 3049, 3059, 3161, 3165, 3175, 3196, 3213, 3858
Zero-point energy: 419.7 kJ/mol
Entropy at 298.15 K (vibrations below 60 cm^-1 counted as 60): 449.4 J/(mol K)
Rotational constants (GHz): 1.440, 0.553, 0.443

CS(=O)(=O)c1cncc(S)c1, C6H7NO2S2:

Harmonic vibrations (cm^-1): 32, 103, 130, 131, 186, 213, 245, 264, 310, 325, 403, 434, 456, 470, 539, 568, 662, 711, 771, 840, 906, 944, 949, 970, 976, 979, 1037, 1127, 1135, 1185, 1217, 1249, 1339, 1353, 1386, 1445, 1456, 1461, 1462, 1596, 1613, 2714, 3060, 3165, 3166, 3176, 3194, 3200
Zero-point energy: 330.5 kJ/mol
Entropy at 298.15 K (vibrations below 60 cm^-1 counted as 60): 432.6 J/(mol K)
Rotational constants (GHz): 1.704, 0.511, 0.431

CSc1cncc(C(=O)O)c1, C7H7NO2S:

Harmonic vibrations (cm^-1): 47, 58, 128, 141, 185, 237, 252, 332, 360, 426, 431, 473, 527, 605, 638, 694, 710, 749, 782, 870, 916, 946, 976, 978, 991, 1038, 1128, 1134, 1180, 1235, 1268, 1338, 1362, 1392, 1451, 1476, 1478, 1494, 1606, 1627, 1799, 3048, 3139, 3153, 3162, 3212, 3221, 3778
Zero-point energy: 347.9 kJ/mol
Entropy at 298.15 K (vibrations below 60 cm^-1 counted as 60): 423.2 J/(mol K)
Rotational constants (GHz): 1.736, 0.619, 0.458